Conformers of O=C(Nc1nnn[nH]1)N[C@H]1CCCCCN1 (calculated, gas phase, atoms numbered as in the SMILES, hydrogens last, ±0.004 eV):

conformer	shape	energy above the lowest (eV)
1	O1-C2-N3-C4 0°; C2-N3-C4-N5 179°; O1-C2-N9-C10 156°; C2-N9-C10-C11 -60°; hydrogen bond N3-H···N16 1.99 Å; hydrogen bond N8-H···O1 2.11 Å	0.000
2	O1-C2-N3-C4 0°; C2-N3-C4-N5 180°; O1-C2-N9-C10 155°; C2-N9-C10-C11 -59°; hydrogen bond N3-H···N16 1.98 Å; hydrogen bond N8-H···O1 2.11 Å	0.006
3	O1-C2-N3-C4 -3°; C2-N3-C4-N5 -176°; O1-C2-N9-C10 -9°; C2-N9-C10-C11 77°; hydrogen bond N8-H···O1 2.11 Å	0.068
4	O1-C2-N3-C4 2°; C2-N3-C4-N5 178°; O1-C2-N9-C10 164°; C2-N9-C10-C11 170°; hydrogen bond N8-H···O1 2.09 Å	0.109
5	O1-C2-N3-C4 0°; C2-N3-C4-N5 179°; O1-C2-N9-C10 8°; C2-N9-C10-C11 82°; hydrogen bond N8-H···O1 2.11 Å	0.124